**Computed reaction energies (gas phase, 298.15 K, ±1.5 to 3 kJ/mol)**

reaction	type	ΔH (kJ/mol)	Gibbs energy of reaction (kJ/mol)	log10 K
OCCCC(Cl)Cl -> O=CCCC(Cl)Cl + [H][H] (hydrogen)	loss of hydrogen from the alcohol	69	32	-5.6
OCCCC(Cl)Cl + O (water) -> OCCCC(O)Cl + Cl (hydrogen chloride)	exchange of chlorine for hydroxyl	-15	-10	1.7
OCCCC(Cl)Cl + ClCl (chlorine) -> OCCCC(Cl)(Cl)Cl + Cl (hydrogen chloride)	chlorination of a saturated carbon	-101	-99	17.3
OCCCC(Cl)Cl + C (methane) -> CCCC(Cl)Cl + CO (methanol)	exchange of groups with methane	25	15	-2.5
COCOCCC#N + C (methane) -> CCC#N + COCOC	exchange of groups with methane	21	13	-2.3
COCOCCC#N + O (water) -> COCOCCC(N)=O	addition of water to the C≡N bond	-76	-28	4.9
COCOCCC#N + C (methane) -> CC#N (acetonitrile) + CCOCOC	exchange of groups with methane	6	-1	0.2
COCOCCC#N + ClCl (chlorine) -> N#CCCOCOCCl + Cl (hydrogen chloride)	chlorination of a saturated carbon	-132	-129	22.6
C=CC(=C)N(C)C + O (water) -> C=CC(C)(O)N(C)C	addition of water to the C=C bond	-41	6	-1.1
C=CC(=C)N(C)C + [H][H] (hydrogen) -> C=CC(C)N(C)C	hydrogenation of the C=C bond	-97	-63	11.0
C=CC(=C)N(C)C + BrBr (bromine) -> C=C(C(Br)CBr)N(C)C	addition of bromine to the C=C bond	-106	-60	10.5
C=CC(=C)N(C)C + Br (hydrogen bromide) -> C=CC(CBr)N(C)C	addition of hydrogen bromide to the C=C bond	-35	6	-1.0
FC(F)c1ncn[nH]1 + C (methane) -> Cc1ncn[nH]1 + FCF	exchange of groups with methane	5	-4	0.6
FC(F)c1ncn[nH]1 + O[N+](=O)[O-] (nitric acid) -> O=[N+]([O-])c1n[nH]c(C(F)F)n1 + O (water)	nitration of the aromatic ring with nitric acid	-84	-79	13.8
FC(F)c1ncn[nH]1 + ClCl (chlorine) -> FC(F)(Cl)c1ncn[nH]1 + Cl (hydrogen chloride)	chlorination of a saturated carbon	-112	-108	18.8
FC(F)c1ncn[nH]1 + ClCl (chlorine) -> FC(F)c1nc(Cl)n[nH]1 + Cl (hydrogen chloride)	chlorination of the aromatic ring	-108	-106	18.5
CCCCCCSC + C (methane) -> CCC (propane) + CCCCSC	exchange of groups with methane	11	4	-0.6
CCCCCCSC + ClCl (chlorine) -> CSCCCCC(C)Cl + Cl (hydrogen chloride)	chlorination of a saturated carbon	-135	-129	22.5
CCCCCCSC + ClCl (chlorine) -> CSCCCCCCCl + Cl (hydrogen chloride)	chlorination of a saturated carbon	-120	-119	20.8
CCCCCCSC + OO (hydrogen peroxide) -> CCCCCCS(C)=O + O (water)	oxidation of the sulfur atom with hydrogen peroxide	-222	-216	37.8
Nc1ccc([N+](=O)[O-])s1 + O[N+](=O)[O-] (nitric acid) -> Nc1sc([N+](=O)[O-])cc1[N+](=O)[O-] + O (water)	nitration of the aromatic ring with nitric acid	-134	-127	22.3
Nc1ccc([N+](=O)[O-])s1 + O[N+](=O)[O-] (nitric acid) -> Nc1cc([N+](=O)[O-])c([N+](=O)[O-])s1 + O (water)	nitration of the aromatic ring with nitric acid	-76	-71	12.5
Nc1ccc([N+](=O)[O-])s1 + 3 [H][H] (hydrogen) -> Nc1ccc(N)s1 + 2 O (water)	reduction of the nitro group with hydrogen	-442	-429	75.2
Nc1ccc([N+](=O)[O-])s1 + ClCl (chlorine) -> Nc1cc(Cl)c([N+](=O)[O-])s1 + Cl (hydrogen chloride)	chlorination of the aromatic ring	-100	-98	17.2
CSC(C)C=O + ClCl (chlorine) -> CSC(C=O)CCl + Cl (hydrogen chloride)	chlorination of a saturated carbon	-110	-107	18.8
CSC(C)C=O + C#N (hydrogen cyanide) -> CSC(C)C(O)C#N	addition of hydrogen cyanide to the carbonyl group	-57	-8	1.5
CSC(C)C=O + NO (hydroxylamine) -> CSC(C)C=NO + O (water)	oxime formation	-53	-48	8.5
CSC(C)C=O + ClCl (chlorine) -> CC(C=O)SCCl + Cl (hydrogen chloride)	chlorination of a saturated carbon	-112	-110	19.2
BrC1C=N1 + Cl (hydrogen chloride) -> ClC1C=N1 + Br (hydrogen bromide)	exchange of bromine for chlorine	4	4	-0.7
BrC1C=N1 + N (ammonia) -> NC1C=N1 + Br (hydrogen bromide)	exchange of bromine for amino	-4	-2	0.3
BrC1C=N1 + ClCl (chlorine) -> ClC1(Br)C=N1 + Cl (hydrogen chloride)	chlorination of a saturated carbon	-109	-107	18.8
BrC1C=N1 + [H][H] (hydrogen) -> BrC1CN1	hydrogenation of the C=N bond	-144	-106	18.6